Bonds broken and formed (calculated, isolated molecules, 298.15 K, bond dissociation enthalpies in kJ/mol, ±2 kJ/mol):

CCCCCC(F)(F)F + hydrogen peroxide, OO -> CCCC(O)CC(F)(F)F + water, O: ΔH -269 kJ/mol
  broken: C-H in CCCCCC(F)(F)F 417, O-O in hydrogen peroxide, OO 210
  formed: C-O in CCCC(O)CC(F)(F)F 400, H-O in water, O 496

CCCCCCC + hydrogen peroxide, OO -> CCCCCCO + methanol, CO: ΔH -193 kJ/mol
  broken: C-C in CCCCCCC 374, O-O in hydrogen peroxide, OO 210
  formed: C-O in CCCCCCO 393, C-O in methanol, CO 384

CCCCCCCl + water, O -> 1-butanol, CCCCO + chloroethane, CCCl: ΔH 50 kJ/mol
  broken: C-C in CCCCCCCl 372, O-H in water, O 496
  formed: C-O in 1-butanol, CCCCO 393, C-H in chloroethane, CCCl 425

CCCCCCN + chloromethane, CCl -> propane, CCC + NCCCCCl: ΔH -10 kJ/mol
  broken: C-C in CCCCCCN 370, C-Cl in chloromethane, CCl 350
  formed: C-C in propane, CCC 372, C-Cl in NCCCCCl 358

CCCCCCc1ccccc1 + hydrogen bromide, Br -> bromomethane, CBr + CCCCCc1ccccc1: ΔH 21 kJ/mol
  broken: C-C in CCCCCCc1ccccc1 374, Br-H in hydrogen bromide, Br 365
  formed: C-Br in bromomethane, CBr 294, C-H in CCCCCc1ccccc1 424

CCCCCNC(C)=O + bromine, BrBr -> CCCCC(Br)NC(C)=O + hydrogen bromide, Br: ΔH -59 kJ/mol
  broken: C-H in CCCCCNC(C)=O 391, Br-Br in bromine, BrBr 192
  formed: C-Br in CCCCC(Br)NC(C)=O 277, H-Br in hydrogen bromide, Br 365

CCCCCOC + ammonia, N -> methylamine, CN + CCCCOC: ΔH 47 kJ/mol
  broken: C-C in CCCCCOC 374, N-H in ammonia, N 449
  formed: C-N in methylamine, CN 352, C-H in CCCCOC 424

CCCCCS + water, O -> ethanol, CCO + CCCS: ΔH 49 kJ/mol
  broken: C-C in CCCCCS 370, O-H in water, O 496
  formed: C-O in ethanol, CCO 393, C-H in CCCS 424

CCCCC[N+](=O)[O-] + ammonia, N -> CCCCN + nitromethane, C[N+](=O)[O-]: ΔH 50 kJ/mol
  broken: C-C in CCCCC[N+](=O)[O-] 381, N-H in ammonia, N 449
  formed: C-N in CCCCN 357, C-H in nitromethane, C[N+](=O)[O-] 423

CCCCNC(C)=O + hydrogen, [H][H] -> ethane, CC + CCNC(C)=O: ΔH -41 kJ/mol
  broken: C-C in CCCCNC(C)=O 374, H-H in hydrogen, [H][H] 435
  formed: C-H in ethane, CC 423, C-H in CCNC(C)=O 427

CCCCc1ccc(Cl)cc1 + hydrogen peroxide, OO -> Oc1ccc(Cl)cc1 + 1-butanol, CCCCO: ΔH -217 kJ/mol
  broken: C-C in CCCCc1ccc(Cl)cc1 433, O-O in hydrogen peroxide, OO 210
  formed: C-O in Oc1ccc(Cl)cc1 467, C-O in 1-butanol, CCCCO 393